**Proton affinities (computed, gas phase, 298.15 K, ±2 kJ/mol)**

**CS(=O)(=O)C1CC(N)C(=O)O1**

{"ion_formed": "CS(=O)(=O)C1CC([NH3+])C(=O)O1", "atom": "N", "proton_affinity_kj_per_mol": 909}
{"ion_formed": "CS(=O)(=O)C1CC(N)C(=[OH+])O1", "atom": "O", "proton_affinity_kj_per_mol": 830}

**CC(=O)Nc1nc(C(C)(C)C)co1**

{"ion_formed": "CC(=O)Nc1[nH+]c(C(C)(C)C)co1", "atom": "N", "proton_affinity_kj_per_mol": 959}
{"ion_formed": "CC(=[OH+])Nc1nc(C(C)(C)C)co1", "atom": "O", "proton_affinity_kj_per_mol": 904}

**NC(=O)c1cccnc1C(=O)O**

{"ion_formed": "NC(=[OH+])c1cccnc1C(=O)O", "atom": "O", "proton_affinity_kj_per_mol": 904}
{"ion_formed": "NC(=O)c1ccc[nH+]c1C(=O)O", "atom": "N", "proton_affinity_kj_per_mol": 900}

**COCSc1nc(C(C)=O)cc(CO)c1[N+](=O)[O-]**

{"ion_formed": "COCSc1[nH+]c(C(C)=O)cc(CO)c1[N+](=O)[O-]", "atom": "N", "proton_affinity_kj_per_mol": 939}
{"ion_formed": "COCSc1nc(C(C)=[OH+])cc(CO)c1[N+](=O)[O-]", "atom": "O", "proton_affinity_kj_per_mol": 879}
{"ion_formed": "COC[SH+]c1nc(C(C)=O)cc(CO)c1[N+](=O)[O-]", "atom": "S", "proton_affinity_kj_per_mol": 816}

**CN(C)c1cc2cccc([N+](=O)[O-])c2[nH]1**

{"ion_formed": "C[NH+](C)c1cc2cccc([N+](=O)[O-])c2[nH]1", "atom": "N", "proton_affinity_kj_per_mol": 892}

**CP(C)CC[N+](C)(C)[O-]**

{"ion_formed": "C[PH+](C)CC[N+](C)(C)[O-]", "atom": "P", "proton_affinity_kj_per_mol": 1041}